Distorted molecules, calculated positions (pm) and forces (nN, ±0.014). Atoms in the order of the SMILES, hydrogens last

## C=C[C@@H](S/C=C\[C@@H]1CO1)c1cccs1

Energy above the relaxed shape: 1663 zJ

atom x y z Fx Fy Fz
C1 -26.0 -123.2 -304.7 13.574 -2.488 1.264
C2 53.4 -63.1 -206.8 -0.614 -0.117 -1.875
C3 0.2 38.0 -94.0 7.400 2.258 -6.812
S4 34.9 -17.8 68.2 -0.364 0.389 0.029
C5 -61.0 -157.9 41.5 -3.411 -5.119 10.793
C6 -127.8 -226.7 173.8 4.030 1.041 -15.316
C7 -121.6 -153.3 289.9 -7.643 -17.123 7.643
C8 -112.4 -238.5 423.4 -5.049 -7.406 -12.870
O9 -237.9 -178.3 382.0 2.564 -0.494 -0.134
C10 69.6 177.6 -133.9 6.858 -16.372 4.661
C11 29.4 296.3 -140.0 -26.923 -6.835 -4.713
C12 106.6 384.9 -133.2 25.380 27.133 -2.395
C13 249.5 338.9 -113.9 -0.972 13.047 -1.525
S14 242.7 186.8 -104.6 -0.251 -11.371 0.536
H15 -118.6 -105.2 -284.9 -9.651 0.559 0.043
H16 24.3 -207.2 -376.7 -2.773 4.039 2.691
H17 164.4 -71.8 -212.5 -1.479 -0.092 0.522
H18 -92.6 68.1 -120.7 -5.914 -0.037 0.070
H19 -34.0 -216.9 -43.7 -0.765 -0.511 -0.547
H20 -170.1 -325.5 140.9 0.426 1.821 2.243
H21 -85.5 -70.0 288.2 5.935 15.199 0.207
H22 -97.9 -372.8 401.3 -0.881 7.076 1.597
H23 -76.0 -195.0 500.7 4.202 3.666 8.188
H24 -81.9 311.9 -171.6 2.887 -0.161 1.395
H25 121.2 503.4 -192.7 -2.452 -5.581 3.647
H26 348.3 404.1 -125.5 -4.106 -2.519 0.660

## Cc1ccc(CB[SiH3])cc1

Energy above the relaxed shape: 1580 zJ

atom x y z Fx Fy Fz
C1 179.8 -110.9 -293.7 -34.039 -6.295 2.359
C2 129.7 -88.0 -161.0 -4.333 1.328 8.008
C3 173.5 24.1 -85.9 10.025 -5.640 -22.445
C4 155.1 49.6 30.9 -9.374 5.952 22.123
C5 38.5 -6.9 102.4 2.075 -4.539 -5.423
C6 -11.4 12.9 234.5 2.971 7.637 6.165
B7 -116.3 134.4 191.1 11.018 3.911 0.123
Si8 -277.1 127.1 107.2 -7.432 -3.576 4.557
C9 -24.9 -120.0 31.0 -4.795 8.804 17.782
C10 5.2 -157.0 -78.7 11.888 -6.906 -28.459
H11 95.7 -36.2 -368.6 3.970 -2.373 2.956
H12 255.4 -98.9 -330.5 24.444 3.782 -9.843
H13 118.1 -213.4 -348.7 3.689 3.816 3.005
H14 268.8 71.7 -136.8 -3.171 -0.564 1.367
H15 194.8 140.9 76.0 0.552 -0.800 0.233
H16 89.9 57.8 304.6 -5.321 -2.069 -2.631
H17 -73.4 -55.2 289.3 0.801 -1.957 -0.286
H18 -42.6 256.2 163.5 -2.567 -3.668 1.299
H19 -380.6 213.7 189.4 1.476 -1.014 -1.250
H20 -292.7 148.9 -24.8 -0.064 1.382 -4.877
H21 -326.5 -22.8 125.5 0.278 2.008 -0.310
H22 -112.1 -156.2 79.0 -1.064 -1.053 0.965
H23 -21.7 -236.4 -163.2 -1.025 1.829 4.581

## CC(=O)O[C@@H]1CC[C@@H](CCO)C1

Energy above the relaxed shape: 72 zJ

atom x y z Fx Fy Fz
C1 -217.2 -281.4 -208.9 -0.739 1.611 -1.788
C2 -73.5 -238.5 -200.4 2.971 -1.684 1.633
O3 24.0 -310.2 -225.3 -2.976 2.288 0.038
O4 -61.6 -115.8 -143.5 -1.046 -0.531 -1.369
C5 71.2 -63.5 -130.0 0.897 -1.211 1.118
C6 133.1 -120.9 1.2 -0.938 -1.942 0.183
C7 116.9 -11.8 108.3 -4.351 -1.528 0.445
C8 22.7 94.2 44.5 -0.657 -1.455 -0.138
C9 35.1 233.1 104.4 -0.981 -2.537 1.079
C10 0.3 235.4 253.5 -0.598 3.659 -1.892
O11 -131.9 198.2 280.1 -1.981 0.171 -0.342
C12 58.6 85.2 -106.1 1.518 -0.421 2.135
H13 -265.3 -286.7 -111.6 0.372 -0.052 0.180
H14 -274.5 -205.9 -268.4 0.725 -0.838 0.817
H15 -223.4 -375.3 -261.4 0.047 -0.440 0.114
H16 128.6 -93.8 -217.1 -0.033 0.224 -0.112
H17 238.5 -145.8 -13.1 -0.213 -0.054 -0.131
H18 79.7 -218.9 28.8 1.285 2.384 -0.728
H19 208.0 31.0 132.4 3.100 1.506 0.646
H20 73.8 -52.3 204.3 0.632 0.622 -1.566
H21 -81.7 56.1 56.8 1.081 0.659 -0.132
H22 134.9 265.6 94.0 2.134 0.810 -0.287
H23 -26.6 297.9 46.8 -1.056 1.401 -0.391
H24 65.2 172.6 307.7 0.927 -1.501 1.059
H25 17.1 339.0 289.6 0.103 -0.663 -0.035
H26 -193.1 260.5 235.3 1.319 -1.067 0.763
H27 -12.9 130.3 -170.3 -0.809 0.800 -0.945
H28 158.6 131.4 -117.8 -0.733 -0.212 -0.355

## C#C/C=C/S[C@@H](S)C=C

Energy above the relaxed shape: 26 zJ

atom x y z Fx Fy Fz
C1 59.2 294.0 313.7 -0.036 -0.042 -0.147
C2 32.5 264.0 199.7 0.026 0.043 0.123
C3 -0.3 231.8 65.0 0.010 0.001 0.028
C4 17.3 108.6 14.6 -0.007 -0.024 -0.058
S5 -9.0 72.3 -154.1 -0.027 -0.006 0.041
C6 -61.9 -101.7 -140.0 0.170 0.050 -0.147
S7 -111.2 -157.3 -305.4 0.010 -0.008 -0.004
C8 49.7 -188.4 -92.4 3.291 -0.146 -2.372
C9 45.1 -256.2 22.2 0.138 0.005 -0.088
H10 83.1 319.6 413.8 0.005 0.007 0.032
H11 -39.4 311.2 2.8 -0.003 0.012 -0.016
H12 55.5 28.0 76.2 0.008 -0.002 0.004
H13 -146.7 -107.2 -72.2 0.000 -0.023 0.036
H14 -197.8 -57.8 -328.3 -0.009 0.003 0.007
H15 146.3 -191.6 -162.2 -3.585 0.131 2.573
H16 -42.4 -253.0 85.8 -0.002 0.022 -0.028
H17 128.4 -316.7 54.6 0.010 -0.024 0.015

## CC#C/C=C\c1cccc(C(C)=O)c1

Energy above the relaxed shape: 237 zJ

atom x y z Fx Fy Fz
C1 286.5 -58.2 -270.3 2.654 -3.926 -4.056
C2 277.2 23.1 -158.3 0.333 4.485 6.377
C3 270.3 92.4 -56.6 0.523 -1.641 -2.522
C4 261.7 174.3 60.1 -1.826 -1.947 -1.963
C5 154.6 183.3 139.1 -0.195 1.705 2.413
C6 27.2 111.4 133.8 0.734 -0.862 -2.127
C7 -62.8 140.1 231.4 -6.288 -3.858 0.120
C8 -197.0 67.9 233.3 7.726 0.922 -5.862
C9 -227.6 -17.8 127.8 4.939 1.442 1.787
C10 -123.2 -48.8 32.0 -6.204 -1.395 -0.264
C11 -161.0 -142.6 -81.6 -0.518 1.770 3.463
C12 -291.4 -209.7 -86.6 -1.210 0.354 7.541
O13 -82.6 -164.9 -166.7 3.947 -0.832 -4.036
C14 -7.0 15.5 28.1 3.570 3.631 2.048
H15 189.7 -108.1 -283.9 0.458 0.049 -0.675
H16 368.0 -142.5 -256.0 -2.506 2.601 -0.431
H17 317.5 1.9 -361.5 -0.878 -1.374 1.496
H18 342.5 235.9 80.4 2.413 1.608 0.568
H19 166.3 257.4 224.7 -0.599 -1.749 -1.762
H20 -44.7 211.6 307.9 0.432 0.650 0.734
H21 -262.2 95.1 304.0 -3.906 1.212 4.047
H22 -318.3 -68.7 126.8 -2.197 -1.104 -0.232
H23 -291.9 -270.5 -167.4 -0.341 -3.068 -3.765
H24 -371.6 -138.6 -88.1 -0.820 0.487 -0.118
H25 -304.0 -270.5 13.5 0.177 1.529 -3.107
H26 62.9 7.0 -54.2 -0.424 -0.690 0.327

## C=CO[C@@H](/C=C\B(O)O)CCl

Energy above the relaxed shape: 271 zJ

atom x y z Fx Fy Fz
C1 22.1 127.0 -233.3 -0.597 -4.272 -5.001
C2 22.8 219.5 -148.7 0.999 7.026 8.535
O3 3.7 214.2 -3.7 -0.545 1.165 -6.573
C4 -33.7 86.6 39.6 8.698 3.621 6.233
C5 94.9 9.2 49.2 1.236 -4.366 1.215
C6 105.3 -128.0 42.9 1.925 2.127 -0.524
B7 -6.9 -225.4 -0.5 -0.122 -0.752 -0.825
O8 -103.7 -189.4 -87.0 -1.276 2.079 -0.686
O9 -9.9 -357.9 28.0 6.797 -2.243 5.618
C10 -81.6 123.7 176.1 0.625 -3.331 4.449
Cl11 -150.8 -26.5 264.0 0.583 1.205 -0.913
H12 -7.0 30.9 -208.8 -0.589 -3.082 0.626
H13 39.3 145.2 -337.6 0.236 0.474 -0.233
H14 51.9 319.8 -171.9 -0.060 0.685 -0.022
H15 -101.0 38.1 -11.7 -6.056 -3.514 -4.728
H16 186.2 61.7 82.8 -1.252 0.314 -0.636
H17 209.9 -171.0 55.2 -2.179 0.940 0.139
H18 -173.8 -253.9 -97.5 0.300 -0.252 0.014
H19 76.7 -377.9 93.2 -5.915 0.904 -4.175
H20 -162.6 188.1 172.5 -2.411 1.963 -0.457
H21 -9.2 163.8 251.8 -0.396 -0.691 -2.059